**Computed bond dissociation enthalpies (gas phase, 298.15 K, ±0.02 eV)**

N#CCCBr:

bond: radicals formed; bond dissociation enthalpy (eV)
C-Br: [CH2]CC#N + [Br]; 3.043
C-C: [CH2]C#N + [CH2]Br; 3.532
C-H: N#C[CH]CBr + [H]; 4.013
C-H: N#CC[CH]Br + [H]; 4.329
C-C: [C]#N + [CH2]CBr; 5.062

C=Cc1csc(C(C)=O)n1:

C-C: C=Cc1csc([C]=O)n1 + [CH3]; 3.854
C-H: [CH2]C(=O)c1nc(C=C)cs1 + [H]; 4.158
C-C: C=Cc1cs[c]n1 + C[C]=O; 4.248
C-H: C=[C]c1csc(C(C)=O)n1 + [H]; 4.794
C-H: [CH]=Cc1csc(C(C)=O)n1 + [H]; 4.873
C-H: C=Cc1[c]sc(C(C)=O)n1 + [H]; 5.133
C-C: [CH]=C + CC(=O)c1n[c]cs1; 5.196

OCCC1CCC1C1CO1:

C-C: [CH2]O + [CH2]C1CCC1C1CO1; 3.810
C-C: [CH2]CO + [CH]1CCC1C1CO1; 4.090
C-H: O[CH]CC1CCC1C1CO1 + [H]; 4.184
C-O: [OH] + [CH2]CC1CCC1C1CO1; 4.197
C-H: OC[CH]C1CCC1C1CO1 + [H]; 4.308
C-H: OCCC1CC[C]1C1CO1 + [H]; 4.324
C-H: OCC[C]1CCC1C1CO1 + [H]; 4.326
C-H: OCCC1[CH]CC1C1CO1 + [H]; 4.343
C-H: OCCC1C[CH]C1C1CO1 + [H]; 4.388
C-C: OCCC1[CH]CC1 + [CH]1CO1; 4.391
C-H: OCCC1CCC1[C]1CO1 + [H]; 4.440
C-H: OCCC1CCC1C1[CH]O1 + [H]; 4.595
O-H: [O]CCC1CCC1C1CO1 + [H]; 4.627